## Reaction enthalpies from bond strengths (computed, isolated molecules, 298.15 K, bond dissociation enthalpies in kJ/mol, machine-learned potential, ±2 kJ/mol)

C=CNC(=O)O + methane, C -> CC=CNC(=O)O + hydrogen, [H][H]; broken C-H in C=CNC(=O)O 473.0, C-H in methane, C 438.0; formed C-C in CC=CNC(=O)O 429.2, H-H in hydrogen, [H][H] 435.4; ΔH 911.0 - 864.6 = 46.4 kJ/mol

CC#CN(C(=O)O)C(F)(F)F + hydrogen sulfide, S -> CC#CS + O=C(O)NC(F)(F)F; broken C-N in CC#CN(C(=O)O)C(F)(F)F 508.3, S-H in hydrogen sulfide, S 380.5; formed C-S in CC#CS 449.1, N-H in O=C(O)NC(F)(F)F 479.9; ΔH 888.8 - 929.0 = -40.2 kJ/mol

CC#CN(C(C)=O)C(=O)O + hydrogen bromide, Br -> O=C(O)Br + CC#CNC(C)=O; broken C-N in CC#CN(C(C)=O)C(=O)O 354.3, Br-H in hydrogen bromide, Br 364.7; formed C-Br in O=C(O)Br 287.7, N-H in CC#CNC(C)=O 390.5; ΔH 719.0 - 678.2 = 40.8 kJ/mol

CC(=O)CN(C(=O)O)c1ccco1 + methane, C -> acetic acid, CC(=O)O + CC(=O)CNc1ccco1; broken C-N in CC(=O)CN(C(=O)O)c1ccco1 314.0, C-H in methane, C 438.0; formed C-C in acetic acid, CC(=O)O 392.3, N-H in CC(=O)CNc1ccco1 333.4; ΔH 752.0 - 725.7 = 26.3 kJ/mol